Computed tautomers (isolated molecules, 298.15 K, ±2 kJ/mol):

tautomer A: tautomer B; ΔH (A to B) (kJ/mol); ΔG (A to B) (kJ/mol)
Cc1ccc(COC(=S)CC2CC2)cc1: Cc1ccc(COC(S)=CC2CC2)cc1; 59; 55
FC(F)(F)CC(=S)OCCCl: FC(F)(F)C=C(S)OCCCl; 61; 59